Geometry (calculated, gas phase, Å, at the energy minimum)

O=C(OCO)[C@@H](O)C(F)(F)F, C4H5F3O4:

16
O=C(OCO)[C@@H](O)C(F)(F)F C4H5F3O4
F -1.453 0.720 1.910
H 0.476 -0.578 -2.912
O -0.478 -0.682 -2.969
O 1.723 -0.844 1.555
C -0.145 0.544 2.101
C 0.303 -0.198 -0.251
O 1.290 0.076 -0.894
H -0.594 1.209 -2.163
O -0.932 -0.210 -0.718
C -1.044 0.220 -2.101
H 2.269 -0.429 0.876
H -0.219 -1.458 1.407
F 0.468 1.701 1.838
H -2.111 0.250 -2.280
F 0.047 0.260 3.383
C 0.401 -0.581 1.219

Rotational constants (GHz): 2.145, 0.689, 0.601

O=C(OCO)[C@@H](O)CO, C4H8O5:

17
O=C(OCO)[C@@H](O)CO C4H8O5
H 0.055 2.353 0.401
O 1.292 1.124 -2.690
H 0.823 -0.671 -1.888
H 1.325 2.038 -2.393
H 1.860 0.336 -0.858
H -1.086 0.792 -1.476
H -1.292 -2.843 1.161
H 0.348 -1.149 2.647
C -0.212 0.903 -0.831
O -0.007 2.268 -0.559
C 1.013 0.345 -1.552
O -0.338 0.679 1.546
H -1.767 -1.349 2.041
C -0.451 0.157 0.458
O 0.176 -1.999 2.230
C -0.978 -1.862 1.494
O -0.760 -1.121 0.268

Rotational constants (GHz): 3.305, 0.901, 0.791

O=C(OCO)[C@@H](O)F, C3H5FO4:

13
O=C(OCO)[C@@H](O)F C3H5FO4
H 2.354 -0.119 0.314
O 1.686 -1.785 1.210
H 0.813 -2.182 1.323
O -1.752 1.779 0.404
O 0.137 0.811 -0.590
C 1.597 -0.888 0.195
H -2.009 1.006 0.915
F 1.818 -1.493 -1.032
C -1.204 1.331 -0.775
C 0.186 -0.312 0.104
H -1.072 2.178 -1.436
O -0.762 -0.869 0.607
H -1.791 0.541 -1.240

Rotational constants (GHz): 4.650, 1.219, 1.065

O=C(OCO)[C@@H](O)[N+](=O)[O-], C3H5NO6:

15
O=C(OCO)[C@@H](O)[N+](=O)[O-] C3H5NO6
N 0.541 -1.502 1.571
O 1.688 -1.243 1.883
O -1.237 2.165 -1.513
O -0.939 0.524 0.134
H 1.888 -1.513 -0.861
H -0.108 2.402 0.192
C 0.240 -1.533 0.064
H -0.708 -2.054 -0.015
O -0.392 -1.708 2.324
C 0.135 -0.068 -0.352
O 0.984 0.447 -1.038
H -0.400 2.036 -1.969
H -1.893 2.278 0.375
C -1.024 1.943 -0.176
O 1.225 -2.173 -0.616

Rotational constants (GHz): 2.465, 0.878, 0.746

O=C(OCS)[C@@H](O)Br, C3H5BrO3S:

13
O=C(OCS)[C@@H](O)Br C3H5BrO3S
S 2.451 1.544 -0.269
O -0.837 -2.607 0.234
C -1.071 -1.443 -0.430
C 0.677 1.802 -0.244
H 0.339 2.045 0.757
H 2.494 0.815 0.851
H -0.960 -1.579 -1.498
O -0.080 0.683 -0.738
H 0.459 2.609 -0.933
H -0.573 -2.369 1.134
O 0.259 -0.374 1.225
C -0.220 -0.319 0.120
Br -2.940 -0.806 -0.209

Rotational constants (GHz): 2.763, 0.512, 0.459

O=C(OCS)[C@@H](O)C(F)(F)F, C4H5F3O3S:

16
O=C(OCS)[C@@H](O)C(F)(F)F C4H5F3O3S
C 1.210 -1.815 0.460
F 2.299 -2.352 0.997
H -1.887 2.717 -0.203
H 0.372 0.094 2.432
C 1.159 -0.313 0.744
H 2.002 0.140 0.222
O -0.170 0.387 -1.098
H -1.345 0.710 -2.697
O 1.264 -0.093 2.112
H -2.235 0.459 -1.169
F 1.234 -2.063 -0.851
F 0.146 -2.437 0.975
C -0.142 0.283 0.224
O -1.025 0.619 0.972
S -1.497 2.722 -1.482
C -1.384 0.941 -1.639

Rotational constants (GHz): 2.089, 0.495, 0.450